Calculated reaction enthalpies from bond strengths (gas phase, 298.15 K, bond dissociation enthalpies in kcal/mol, ±0.6 kcal/mol):

CN(C=C[SiH3])CC(C)(C)C + [H][H] -> CC(C)CN(C)C=C[SiH3] + C; broken C-C in CN(C=C[SiH3])CC(C)(C)C 86.8, H-H in [H][H] 104.1; formed C-H in CC(C)CN(C)C=C[SiH3] 97.0, C-H in C 104.7; ΔH 190.9 - 201.7 = -10.8 kcal/mol

CN(C=Cc1ccc(F)cc1)CO + Br -> Fc1ccc(C=CBr)cc1 + CNCO; broken C-N in CN(C=Cc1ccc(F)cc1)CO 96.3, Br-H in Br 87.2; formed C-Br in Fc1ccc(C=CBr)cc1 79.6, N-H in CNCO 95.6; ΔH 183.5 - 175.2 = 8.3 kcal/mol

CN(C=Cc1ccccc1)CC1CC1 + CCl -> C + CN(C=Cc1ccc(Cl)cc1)CC1CC1; broken H-C in CN(C=Cc1ccccc1)CC1CC1 113.0, C-Cl in CCl 83.6; formed H-C in C 104.7, C-Cl in CN(C=Cc1ccc(Cl)cc1)CC1CC1 97.6; ΔH 196.6 - 202.3 = -5.7 kcal/mol

CN(C=Cc1ccco1)CC1CC1 + Cl -> CN(C=Cc1ccc(Cl)o1)CC1CC1 + [H][H]; broken C-H in CN(C=Cc1ccco1)CC1CC1 119.7, Cl-H in Cl 103.0; formed C-Cl in CN(C=Cc1ccc(Cl)o1)CC1CC1 101.5, H-H in [H][H] 104.1; ΔH 222.7 - 205.6 = 17.1 kcal/mol